## Conformers of C=C(/C=C\Br)c1ccc(N)cc1 (computed, gas phase, atoms numbered as in the SMILES, hydrogens last, ±0.004 eV)

conformer: shape | energy above the lowest (eV)
1: C1-C2-C3-C4 -50°; C1-C2-C6-C7 149°; C8-C9-N10-H19 -27° | 0.000
2: C1-C2-C3-C4 -48°; C1-C2-C6-C7 149°; C8-C9-N10-H19 157° | 0.002
3: C1-C2-C3-C4 -180°; C1-C2-C6-C7 90°; C8-C9-N10-H19 156° | 0.067